Electron affinities of radicals (computed, gas phase, 298.15 K, ±2 kJ/mol):

radical: anion, electron affinity (kJ/mol)
- [O]CCC12CCCCC1CCCC2: [O-]CCC12CCCCC1CCCC2, 192.2
- [O]CCC1CC(CCO)C1NO: [O-]CCC1CC(CCO)C1NO, 257.4
- OCCC1CC(CCO)C1[N]O: OCCC1CC(CCO)C1[N-]O, 105.9
- [O]NC1C(CCO)CC1CCO: [O-]NC1C(CCO)CC1CCO, 121.8
- [O]CCC1CC2CCCCC2C1: [O-]CCC1CC2CCCCC2C1, 189.3
- [O]CCC1CC2CCCCC2N1: [O-]CCC1CC2CCCCC2N1, 197.4
- OCCC1CC2CCCCC2[N]1: OCCC1CC2CCCCC2[N-]1, 142.6
- [O]CCC1CC2OCCCC12: [O-]CCC1CC2OCCCC12, 207.2
- [O]CCC1CCC(Cc2ccno2)C(F)N1: [O-]CCC1CCC(Cc2ccno2)C(F)N1, 238.8
- [O]CCC1CCC(F)C1: [O-]CCC1CCC(F)C1, 201.3
- [O]CCC1CCCC(C(F)(F)F)C1: [O-]CCC1CCCC(C(F)(F)F)C1, 204.5
- [O]CCC1CCCCN1: [O-]CCC1CCCCN1, 214.0
- OCCC1CCCC[N]1: OCCC1CCCC[N-]1, 143.7
- [O]CCC1CCCCO1: [O-]CCC1CCCCO1, 187.5
- [O]CCC1CCCNC1: [O-]CCC1CCCNC1, 188.7
- OCCC1CCC[N]C1: OCCC1CCC[N-]C1, 93.2